**Computed effects of one substituent (gas phase, 298.15 K, ±2 kJ/mol)**

Bond dissociation enthalpy:

| substituent | molecule | product | bond dissociation enthalpy (kJ/mol) |
| --- | --- | --- | --- |
| methylsulfonyl | CS(=O)(=O)c1ccc(N=[N+]=[N-])cc1 | CS(=O)(=O)c1[c]cc(N=[N+]=[N-])cc1 + [H] | 480 |
| carboxy | [N-]=[N+]=Nc1ccc(C(=O)O)cc1 | [N-]=[N+]=Nc1c[c]c(C(=O)O)cc1 + [H] | 482 |
| H | phenyl azide, [N-]=[N+]=Nc1ccccc1 | [N-]=[N+]=Nc1c[c]ccc1 + [H] | 472 |
| vinyl | C=Cc1ccc(N=[N+]=[N-])cc1 | C=Cc1[c]cc(N=[N+]=[N-])cc1 + [H] | 470 |
| hydroxy | [N-]=[N+]=Nc1ccc(O)cc1 | [N-]=[N+]=Nc1c[c]c(O)cc1 + [H] | 481 |
| mercapto | [N-]=[N+]=Nc1ccc(S)cc1 | [N-]=[N+]=Nc1c[c]c(S)cc1 + [H] | 473 |
| carbamoyl | [N-]=[N+]=Nc1ccc(C(N)=O)cc1 | [N-]=[N+]=Nc1c[c]c(C(N)=O)cc1 + [H] | 482 |
| methylthio | CSc1ccc(N=[N+]=[N-])cc1 | CSc1[c]cc(N=[N+]=[N-])cc1 + [H] | 470 |

| substituent | molecule | product | bond dissociation enthalpy (kJ/mol) |
| --- | --- | --- | --- |
| phenyl | O=P(O)(O)CCc1ccccc1 | [CH2]P(=O)(O)O + [CH2]c1ccccc1 | 332 |
| methylthio | CSCCP(=O)(O)O | [CH2]SC + [CH2]P(=O)(O)O | 350 |
| H | CCP(=O)(O)O | [CH3] + [CH2]P(=O)(O)O | 379 |
| acetyl | CC(=O)CCP(=O)(O)O | [CH2]C(C)=O + [CH2]P(=O)(O)O | 369 |
| carbamoyl | NC(=O)CCP(=O)(O)O | [CH2]C(N)=O + [CH2]P(=O)(O)O | 384 |
| amino | NCCP(=O)(O)O | [CH2]N + [CH2]P(=O)(O)O | 365 |
| formyl | O=CCCP(=O)(O)O | [CH2]C=O + [CH2]P(=O)(O)O | 360 |

Deprotonation enthalpy:

| substituent | molecule | product | deprotonation enthalpy (kJ/mol) |
| --- | --- | --- | --- |
| nitro | CC(Br)CC[N+](=O)[O-] | CC(Br)C[CH-][N+](=O)[O-] | 1455 |
| methoxycarbonyl | COC(=O)CCC(C)Br | COC(=O)[CH-]CC(C)Br | 1514 |
| acetyl | CC(=O)CCC(C)Br | CC(=O)[CH-]CC(C)Br | 1494 |
| carbamoyl | CC(Br)CCC(N)=O | CC(Br)C[CH-]C(N)=O | 1531 |
| formyl | CC(Br)CCC=O | CC(Br)C[CH-]C=O | 1482 |
| methylsulfonyl | CC(Br)CCS(C)(=O)=O | CC(Br)C[CH-]S(C)(=O)=O | 1503 |
| cyano | CC(Br)CCC#N | CC(Br)C[CH-]C#N | 1520 |
| carboxy | CC(Br)CCC(=O)O | CC(Br)C[CH-]C(=O)O | 1502 |